Proton affinities of CC(O)B(O)O (computed, gas phase, 298.15 K, machine-learned potential, ±0.4 kcal/mol)

| ion formed | atom | proton affinity (kcal/mol) |
| --- | --- | --- |
| CC([OH2+])B(O)O | O | 194.5 |
| CC(O)B(O)[OH2+] | O | 186.7 |